# Enthalpies of isomers of C8H13N, computed (isolated molecules, 298.15 K, from a machine-learned potential, ±0.8 kJ/mol)

isomer	ΔH relative to the lowest isomer listed (kJ/mol)
C=C/C=C/[C@H]1C[C@H]1CN	0.0
C=C/C=C\[C@H]1C[C@@H]1CN	2.5
C=C/C=C/[C@H]1C[C@@H]1CN	3.4
C=C/C=C\[C@H]1C[C@H]1CN	5.3